**Heats of reaction (calculated, isolated molecules, 298.15 K, machine-learned potential, ±0.8 kcal/mol)**

reaction	type	reaction enthalpy (kcal/mol)	ΔG (kcal/mol)
COc1ccc(C(C)=NO)cc1 + chlorine, ClCl → COc1ccc(C(C)=NO)cc1Cl + hydrogen chloride, Cl	chlorination of the aromatic ring	-27.6	-27.0
COc1ccc(C(C)=NO)cc1 + chlorine, ClCl → CC(=NO)c1ccc(OCCl)cc1 + hydrogen chloride, Cl	chlorination of a saturated carbon	-30.1	-29.1
COc1ccc(C(C)=NO)cc1 + methane, C → ethane, CC + COc1ccc(C=NO)cc1	exchange of groups with methane	5.9	5.3
COc1ccc(C(C)=NO)cc1 + nitric acid, O[N+](=O)[O-] → COc1ccc(C(C)=NO)c([N+](=O)[O-])c1 + water, O	nitration of the aromatic ring with nitric acid	-26.8	-24.5